Enthalpies of isomers (computed, gas phase, 298.15 K):

C13H20N4O3S (±0.9 kcal/mol):

isomer,enthalpy above the lowest of these (kcal/mol)
CC(=O)Nc1nc(CCC[C@@H]2CN[C@H]3OCS[C@H]3C2)no1,0.0
CN[C@@H]([C@@](C)(C#N)c1cccc(CN)c1CO)S(N)(=O)=O,3.7
CC(=O)N[C@@]12OCCC[C@]1([C@@H](C)c1nnco1)CNCS2,3.8
C=C[C@@]1(N)CCc2nccc(S(N)(=O)=O)c2O[C@H]1N(C)C,17.5
CS(=O)(=O)[C@@]12CCCC[C@]1(/N=N/c1c[nH]cn1)OCCC2,20.3
O=S(=O)([C@@H]1CCCCCCN1)N(/C=N/O)c1ccccn1,36.3

C13H18O2 (±0.2 kcal/mol):

isomer,enthalpy above the lowest of these (kcal/mol)
C#C[C@@]12C[C@]1(O)[C@@H](C(C)=O)CCC[C@@H]2C,0.0
C#C[C@@]12C[C@@]1(O)[C@H](C(C)=O)CCC[C@H]2C,9.6
C#C[C@@]12C[C@@]1(O)[C@H](C(C)=O)CCC[C@@H]2C,10.5
C#C[C@@]12C[C@@]1(O)[C@@H](C(C)=O)CCC[C@H]2C,13.0

C15H27NS (±0.3 kcal/mol):

isomer,enthalpy above the lowest of these (kcal/mol)
C1CC[C@@H]2[C@@H]3CNCC[C@H]3CCCS[C@@H]2CC1,0.0
C1CC[C@@H]2[C@@H]3CNCC[C@H]3CCCS[C@H]2CC1,1.0
C1CC[C@@H]2[C@H]3CNCC[C@@H]3CCCS[C@@H]2CC1,6.2
C1CC[C@@H]2[C@@H]3CNCC[C@@H]3CCCS[C@@H]2CC1,8.3

C9H11ClOS (±0.2 kcal/mol):

isomer,enthalpy above the lowest of these (kcal/mol)
C#C[C@@H]1C[C@@]2(Cl)CS[C@@]2(OC)C1,0.0
C#C[C@@H]1C[C@]2(Cl)CS[C@]2(OC)C1,0.6
C#C[C@@H]1C[C@]2(Cl)CS[C@@]2(OC)C1,23.0
C#C[C@@H]1C[C@@]2(Cl)CS[C@]2(OC)C1,23.8